Calculated isomers (gas phase, 298.15 K)

**C7H12BNO2 (±0.2 kcal/mol)**

{"isomer": "OB(O)/N=C/C=C/C1CCC1", "enthalpy_above_the_lowest_of_these_kcal_per_mol": 0.0}
{"isomer": "OB(O)/N=C\\C=C\\C1CCC1", "enthalpy_above_the_lowest_of_these_kcal_per_mol": 0.9}
{"isomer": "OB(O)/N=C/C=C\\C1CCC1", "enthalpy_above_the_lowest_of_these_kcal_per_mol": 2.1}
{"isomer": "OB(O)/N=C\\C=C/C1CCC1", "enthalpy_above_the_lowest_of_these_kcal_per_mol": 3.0}

**C4H6FNO2 (±0.18 kcal/mol)**

{"isomer": "CC(=O)OC/N=C\\F", "enthalpy_above_the_lowest_of_these_kcal_per_mol": 0.0}
{"isomer": "CC(=O)OC/N=C/F", "enthalpy_above_the_lowest_of_these_kcal_per_mol": 0.1}

**C5H4N2O2S (±0.5 kcal/mol)**

{"isomer": "O=C(O)c1nccc(S)n1", "enthalpy_above_the_lowest_of_these_kcal_per_mol": 0.0}
{"isomer": "O=[N+]([O-])c1cccc(S)n1", "enthalpy_above_the_lowest_of_these_kcal_per_mol": 73.0}
{"isomer": "C[S@@](=O)c1cc(C#N)on1", "enthalpy_above_the_lowest_of_these_kcal_per_mol": 77.4}

**C9H17O2P (±0.5 kcal/mol)**

{"isomer": "CP(C)[C@@H](CC1CCC1)C(=O)O", "enthalpy_above_the_lowest_of_these_kcal_per_mol": 0.0}
{"isomer": "CC(C)C(=O)/C=C\\[C@@H](O)P(C)C", "enthalpy_above_the_lowest_of_these_kcal_per_mol": 12.7}
{"isomer": "C=C(CCO)CO/C=C/P(C)C", "enthalpy_above_the_lowest_of_these_kcal_per_mol": 35.8}
{"isomer": "C=C[C@@H](OC)OC/C=C/P(C)C", "enthalpy_above_the_lowest_of_these_kcal_per_mol": 45.9}

**C11H20N2O (±0.2 kcal/mol)**

{"isomer": "C#CNC[C@@]1(C)CCC[C@@H](NO)[C@@H]1C", "enthalpy_above_the_lowest_of_these_kcal_per_mol": 0.0}
{"isomer": "C#CNC[C@@]1(C)CCC[C@@H](NO)[C@H]1C", "enthalpy_above_the_lowest_of_these_kcal_per_mol": 0.8}
{"isomer": "C#CNC[C@@]1(C)CCC[C@H](NO)[C@H]1C", "enthalpy_above_the_lowest_of_these_kcal_per_mol": 1.0}

**C10H18O2 (±0.5 kcal/mol)**

{"isomer": "CC(C)[C@H]1CC[C@H](C(=O)O)CC1", "enthalpy_above_the_lowest_of_these_kcal_per_mol": 0.0}
{"isomer": "CO[C@@H]1C[C@@H](C(C)C)CCC1=O", "enthalpy_above_the_lowest_of_these_kcal_per_mol": 30.9}
{"isomer": "C=C[C@@H](OC/C=C/OC)C(C)C", "enthalpy_above_the_lowest_of_these_kcal_per_mol": 70.3}
{"isomer": "C=C[C@@H](COC)O/C=C\\C(C)C", "enthalpy_above_the_lowest_of_these_kcal_per_mol": 72.7}
{"isomer": "C=CCCC(OC)(OC)C1CC1", "enthalpy_above_the_lowest_of_these_kcal_per_mol": 74.9}

**C15H27N3O4 (±0.3 kcal/mol)**

{"isomer": "C=C(/C=N/O)[C@@H]1C[C@H]([N+](=O)[O-])[C@@](O)(CN)[C@@]1(CC)C(C)(C)C", "enthalpy_above_the_lowest_of_these_kcal_per_mol": 0.0}
{"isomer": "C=C(/C=N/O)[C@@H]1C[C@H]([N+](=O)[O-])[C@@](O)(CN)[C@]1(CC)C(C)(C)C", "enthalpy_above_the_lowest_of_these_kcal_per_mol": 2.3}
{"isomer": "C=C(/C=N/O)[C@@H]1C[C@@H]([N+](=O)[O-])[C@@](O)(CN)[C@@]1(CC)C(C)(C)C", "enthalpy_above_the_lowest_of_these_kcal_per_mol": 2.8}
{"isomer": "C=C(/C=N/O)[C@@H]1C[C@H]([N+](=O)[O-])[C@](O)(CN)[C@]1(CC)C(C)(C)C", "enthalpy_above_the_lowest_of_these_kcal_per_mol": 5.2}

**C6H13NO (±0.18 kcal/mol)**

{"isomer": "CO[C@@H]1CC[C@@H](N)C1", "enthalpy_above_the_lowest_of_these_kcal_per_mol": 0.0}
{"isomer": "CO[C@@H]1CC[C@H](N)C1", "enthalpy_above_the_lowest_of_these_kcal_per_mol": 0.5}